Conformers, computed (gas phase, atoms numbered as in the SMILES, hydrogens last, ±0.4 kJ/mol)

**CS/C=N/OC(=O)CB(O)O**

| conformer | shape | relative energy (kJ/mol) |
| --- | --- | --- |
| 1 | C1-S2-C3-N4 170°; C3-N4-O5-C6 177°; N4-O5-C6-O7 -1°; O5-C6-C8-B9 -150°; C6-C8-B9-O10 163°; hydrogen bond O11-H···O7 1.92 Å | 0.00 |
| 2 | C1-S2-C3-N4 170°; C3-N4-O5-C6 177°; N4-O5-C6-O7 178°; O5-C6-C8-B9 -177°; C6-C8-B9-O10 179°; hydrogen bond O11-H···O7 1.89 Å | 13.40 |
| 3 | C1-S2-C3-N4 -171°; C3-N4-O5-C6 169°; N4-O5-C6-O7 175°; O5-C6-C8-B9 81°; C6-C8-B9-O10 -71°; hydrogen bond O10-H···N4 2.02 Å | 15.26 |
| 4 | C1-S2-C3-N4 176°; C3-N4-O5-C6 178°; N4-O5-C6-O7 180°; O5-C6-C8-B9 -135°; C6-C8-B9-O10 157°; hydrogen bond O11-H···O7 1.96 Å | 15.41 |

19
CS/C=N/OC(=O)CB(O)O conformer 1, 0.00 kJ/mol
C 2.5788 -1.9099 -3.6640
S 0.8785 -1.3221 -3.5317
C 0.8968 -0.8349 -1.8643
N -0.0875 -0.1676 -1.4025
O 0.1463 0.0352 -0.0129
C -0.8122 0.8017 0.5717
O -1.7477 1.2769 -0.0160
C -0.5215 0.9712 2.0311
B -1.8229 1.1508 2.9230
O -1.6835 0.9522 4.2618
O -3.0197 1.5125 2.4080
H 2.7725 -2.7017 -2.9457
H 3.2851 -1.0950 -3.5377
H 2.6774 -2.3135 -4.6678
H 1.7402 -1.1347 -1.2465
H 0.0626 1.8924 2.1268
H 0.1178 0.1696 2.3933
H -2.5084 1.1093 4.7265
H -2.9526 1.6075 1.4468

19
CS/C=N/OC(=O)CB(O)O conformer 2, 13.40 kJ/mol
C -1.5611 0.9962 4.2314
S -0.3667 1.4483 2.9569
C -0.5879 0.0925 1.8951
N -0.0518 0.1112 0.7370
O -0.3248 -1.1305 0.1073
C 0.1303 -1.2210 -1.1759
O -0.0603 -2.2785 -1.7208
C 0.8055 -0.0309 -1.7868
B 1.2450 -0.1989 -3.3117
O 1.8458 0.8416 -3.9601
O 1.0567 -1.3289 -4.0185
H -2.5726 0.9986 3.8366
H -1.3181 0.0292 4.6627
H -1.4776 1.7576 5.0019
H -1.1622 -0.7602 2.2497
H 0.1461 0.8316 -1.6659
H 1.6690 0.2177 -1.1646
H 1.9555 1.6180 -3.4131
H 0.6294 -1.9936 -3.4612

19
CS/C=N/OC(=O)CB(O)O conformer 3, 15.26 kJ/mol
C -0.7400 -1.4080 3.9327
S 0.1503 -1.6193 2.3779
C -0.2769 -0.1188 1.6206
N 0.0213 0.0770 0.3944
O -0.4183 1.3655 0.0183
C 0.0421 1.8018 -1.2088
O -0.3850 2.8541 -1.5836
C 1.0165 0.9467 -1.9562
B 0.3149 -0.2540 -2.7559
O -0.2155 -1.3156 -2.1108
O 0.2435 -0.2634 -4.1133
H -1.8112 -1.3559 3.7635
H -0.5156 -2.2902 4.5257
H -0.3882 -0.5270 4.4619
H -0.7814 0.6425 2.2103
H 1.7417 0.5184 -1.2655
H 1.5290 1.6224 -2.6373
H -0.1315 -1.2007 -1.1569
H 0.6042 0.5244 -4.5170

19
CS/C=N/OC(=O)CB(O)O conformer 4, 15.41 kJ/mol
C 0.4751 -3.3018 3.1211
S 0.7173 -1.5432 2.8008
C 0.4186 -1.5440 1.0903
N 0.4170 -0.4378 0.4540
O 0.1702 -0.7211 -0.9140
C 0.0890 0.3679 -1.7313
O -0.1150 0.1317 -2.8957
C 0.2379 1.7476 -1.1769
B -0.8644 2.7537 -1.7532
O -1.2041 3.8802 -1.0668
O -1.4671 2.5538 -2.9412
H -0.5437 -3.6011 2.8931
H 1.1877 -3.8999 2.5608
H 0.6560 -3.4393 4.1836
H 0.2449 -2.4939 0.5909
H 0.2971 1.7457 -0.0946
H 1.2004 2.1110 -1.5527
H -0.7621 3.9561 -0.2224
H -1.1548 1.7343 -3.3458

**CS/C=N\OC(=O)CB(O)O**

| conformer | shape | relative energy (kJ/mol) |
| --- | --- | --- |
| 1 | C1-S2-C3-N4 2°; C3-N4-O5-C6 -179°; N4-O5-C6-O7 0°; O5-C6-C8-B9 -147°; C6-C8-B9-O10 -20°; hydrogen bond O10-H···O7 1.94 Å | 0.00 |
| 2 | C1-S2-C3-N4 -8°; C3-N4-O5-C6 -169°; N4-O5-C6-O7 -177°; O5-C6-C8-B9 -80°; C6-C8-B9-O10 -110°; hydrogen bond O11-H···N4 2.00 Å | 12.10 |
| 3 | C1-S2-C3-N4 -9°; C3-N4-O5-C6 178°; N4-O5-C6-O7 -1°; O5-C6-C8-B9 142°; C6-C8-B9-O10 22°; hydrogen bond O10-H···O7 1.95 Å | 13.79 |
| 4 | C1-S2-C3-N4 18°; C3-N4-O5-C6 -168°; N4-O5-C6-O7 2°; O5-C6-C8-B9 -89°; C6-C8-B9-O10 -156° | 28.14 |
| 5 | C1-S2-C3-N4 85°; C3-N4-O5-C6 -155°; N4-O5-C6-O7 7°; O5-C6-C8-B9 -59°; C6-C8-B9-O10 -135° | 28.87 |

19
CS/C=N\OC(=O)CB(O)O conformer 1, 0.00 kJ/mol
C 2.5765 -0.9082 -1.2386
S 3.7058 -0.4912 0.1055
C 2.7853 0.1141 1.4474
N 1.5548 0.3091 1.7335
O 0.7151 -0.0786 0.6550
C -0.5996 0.1457 0.9194
O -1.0129 0.6201 1.9436
C -1.4430 -0.2887 -0.2399
B -2.7510 0.5914 -0.4354
O -3.2778 1.3472 0.5541
O -3.3556 0.5360 -1.6530
H 2.0307 -0.0354 -1.5761
H 3.2348 -1.2585 -2.0308
H 1.8958 -1.6997 -0.9498
H 3.4501 0.3979 2.2560
H -0.8515 -0.3538 -1.1504
H -1.7758 -1.3080 -0.0172
H -2.7299 1.2892 1.3499
H -4.1518 1.0716 -1.6733

19
CS/C=N\OC(=O)CB(O)O conformer 2, 12.10 kJ/mol
C 0.4346 2.1700 2.5480
S -0.6716 3.0363 1.4123
C -1.0218 2.0038 0.0715
N -0.6084 0.8685 -0.3544
O 0.3694 0.3168 0.4989
C 1.0379 -0.7781 -0.0091
O 1.8301 -1.2905 0.7275
C 0.7295 -1.2299 -1.4010
B -0.6138 -2.1030 -1.4902
O -0.5862 -3.4344 -1.7607
O -1.8283 -1.5383 -1.3171
H -0.0143 1.2478 2.8958
H 0.5422 2.8659 3.3774
H 1.3982 1.9763 2.0948
H -1.7781 2.4471 -0.5671
H 0.6150 -0.3655 -2.0539
H 1.5957 -1.8059 -1.7182
H 0.2986 -3.7862 -1.8447
H -1.7288 -0.6009 -1.1098

19
CS/C=N\OC(=O)CB(O)O conformer 3, 13.79 kJ/mol
C -0.1695 2.4602 -1.5148
S -1.9368 2.4814 -1.8779
C -2.6776 1.1176 -1.0985
N -2.2941 0.0717 -0.4719
O -0.8762 0.0052 -0.4084
C -0.4465 -1.0801 0.2913
O -1.1711 -1.8808 0.8158
C 1.0513 -1.1265 0.3097
B 1.6503 -1.6237 1.7067
O 0.9249 -2.3613 2.5680
O 2.9381 -1.3474 2.0563
H 0.1976 3.3869 -1.9510
H 0.0056 2.4675 -0.4455
H 0.3200 1.6134 -1.9800
H -3.7574 1.1788 -1.1821
H 1.3419 -1.8735 -0.4368
H 1.4652 -0.1753 -0.0225
H 0.0313 -2.5002 2.2274
H 3.4029 -0.8138 1.4140

19
CS/C=N\OC(=O)CB(O)O conformer 4, 28.14 kJ/mol
C 0.7169 1.3972 1.7938
S 1.3005 0.2825 3.0883
C 0.9516 -1.3435 2.5735
N 0.6739 -1.9132 1.4635
O 0.7067 -0.9908 0.3940
C 0.1534 -1.5049 -0.7510
O -0.3382 -2.5883 -0.8435
C 0.2321 -0.4755 -1.8363
B -1.0273 0.4768 -1.8687
O -1.3154 1.0772 -3.0571
O -1.7322 0.6640 -0.7157
H 1.3741 1.3825 0.9328
H 0.7352 2.3791 2.2622
H -0.2960 1.1487 1.4975
H 0.9992 -2.0371 3.4051
H 1.1235 0.1409 -1.7063
H 0.3136 -0.9919 -2.7899
H -2.0647 1.6738 -3.0501
H -2.5068 1.2226 -0.7920

**CC#C[C@@H]1CC[C@H](c2ccncc2)CC1**

| conformer | shape | relative energy (kJ/mol) |
| --- | --- | --- |
| 1 | C6-C7-C8-C9 6°; C3 on C4 equatorial; C8 on C7 axial | 0.00 |
| 2 | C6-C7-C8-C9 117°; C3 on C4 equatorial; C8 on C7 axial | 5.82 |
| 3 | C6-C7-C8-C9 125° | 16.44 |
| 4 | C6-C7-C8-C9 -64° | 18.84 |
| 5 | C6-C7-C8-C9 -61° | 18.88 |

**CC#C[C@@H]1CC[C@@H](c2ccncc2)CC1**

| conformer | shape | relative energy (kJ/mol) |
| --- | --- | --- |
| 1 | C6-C7-C8-C9 62°; C3 on C4 equatorial; C8 on C7 equatorial | 0.00 |
| 2 | C6-C7-C8-C9 -125° | 26.36 |
| 3 | C6-C7-C8-C9 32° | 28.02 |
| 4 | C6-C7-C8-C9 51° | 28.93 |

**N#Cc1ccc2cc(CN)oc2c1**

| conformer | shape | relative energy (kJ/mol) |
| --- | --- | --- |
| 1 | C7-C8-C9-N10 115°; C8-C9-N10-H19 -57° | 0.00 |
| 2 | C7-C8-C9-N10 11°; C8-C9-N10-H19 -171° | 1.63 |
| 3 | C7-C8-C9-N10 69°; C8-C9-N10-H19 63° | 9.20 |

**C=C(CO/C=C/c1ccc(Cl)cc1)C(C)C**

| conformer | shape | relative energy (kJ/mol) |
| --- | --- | --- |
| 1 | C1-C2-C3-O4 144°; C2-C3-O4-C5 -73°; C3-O4-C5-C6 2°; C5-C6-C7-C8 -157°; C1-C2-C14-C15 -6° | 0.00 |
| 2 | C1-C2-C3-O4 -131°; C2-C3-O4-C5 178°; C3-O4-C5-C6 0°; C5-C6-C7-C8 -164°; C1-C2-C14-C15 -120° | 0.65 |
| 3 | C1-C2-C3-O4 -125°; C2-C3-O4-C5 -179°; C3-O4-C5-C6 0°; C5-C6-C7-C8 167°; C1-C2-C14-C15 -137° | 3.78 |
| 4 | C1-C2-C3-O4 -7°; C2-C3-O4-C5 -180°; C3-O4-C5-C6 -2°; C5-C6-C7-C8 -24°; C1-C2-C14-C15 -23° | 4.13 |
| 5 | C1-C2-C3-O4 -137°; C2-C3-O4-C5 79°; C3-O4-C5-C6 -5°; C5-C6-C7-C8 -26°; C1-C2-C14-C15 -42° | 5.56 |